Geometry, calculated (gas phase, Å, at the energy minimum):

38
C12H18FN3O3S
O 1.987 -1.891 0.725
C 0.353 0.430 -0.522
H 0.534 1.715 2.690
O 2.232 0.333 1.040
H -1.033 -3.700 -1.899
O -1.471 -2.849 -1.855
H -0.774 2.966 0.285
C -1.977 1.422 1.153
C -1.231 -0.519 -2.180
C -3.518 0.024 -0.178
C 0.513 1.837 1.607
N 6.405 -1.716 1.178
F -1.144 3.378 2.198
C 2.663 -0.909 0.916
H 1.303 2.538 1.339
S 4.948 -2.494 0.953
H 1.044 -0.232 -1.043
H -0.652 -2.042 -3.582
C 4.144 -1.006 1.042
H -4.335 0.691 0.096
C -1.060 -0.136 -0.704
H 0.334 -0.318 1.481
H -3.462 -0.766 0.573
H -0.749 0.233 -2.810
H -1.856 0.645 1.915
C -2.194 0.787 -0.226
H -3.769 -0.444 -1.126
H 0.441 1.411 -0.999
H -1.122 -1.057 -0.114
C -0.652 -1.881 -2.501
N 4.968 -0.008 1.230
C -0.837 2.420 1.228
C 0.789 0.507 0.934
H -2.285 1.606 -0.950
H -2.282 -0.540 -2.463
H -2.882 1.973 1.412
N 6.247 -0.448 1.303
H 0.380 -1.958 -2.145

Structure: C[C@H]1C[C@@H](F)C[C@H](OC(=O)c2nnns2)C[C@@H]1CCO

20
C6H11FS2
H 1.860 -0.281 1.120
H 1.017 0.674 -1.040
H 0.346 0.196 1.895
C 0.793 -0.116 0.948
S -1.150 1.342 -0.323
H 0.314 -2.172 1.327
H -2.778 -0.231 -0.853
C 0.180 -1.437 0.533
C -1.290 -1.380 0.165
H 1.154 3.063 -0.384
S -1.303 -0.729 -2.577
H -1.838 -1.185 1.090
H 0.873 2.629 1.306
H 2.354 2.108 0.495
C -1.691 -0.306 -0.847
F 0.916 -1.923 -0.561
H -0.058 -1.163 -2.364
H -1.593 -2.358 -0.209
C 0.609 0.991 -0.078
C 1.286 2.279 0.359

Structure: C[C@H]1C[C@H](F)C[C@H](S)S1

20
C6H11FS2
H 0.232 1.577 2.901
S 0.263 0.327 -3.482
C -0.060 -1.586 0.189
C -0.292 -1.246 -1.270
C 0.024 1.904 1.883
H 1.572 -0.230 -1.635
H -0.630 -2.479 0.450
H -1.452 -0.255 1.101
H 0.587 2.816 1.693
C -0.381 -0.468 1.158
C 0.503 -0.033 -1.728
H 1.470 0.598 0.979
H -0.015 -2.105 -1.882
H -1.356 -1.052 -1.418
S 0.094 1.449 -0.775
H -1.039 2.134 1.807
H -0.164 -0.819 2.169
F 1.290 -1.924 0.345
C 0.402 0.809 0.899
H -1.049 0.583 -3.384

Structure: C[C@H]1C[C@H](F)C[C@@H](S)S1

20
C6H11FS2
H -2.759 -1.011 -0.704
C -2.621 -0.070 -0.171
C 1.826 -0.468 -0.183
H -0.959 -0.979 1.799
C -0.456 -0.875 0.835
S -0.391 0.380 -1.614
H 1.889 0.570 -2.061
H -1.020 1.180 0.533
H 1.101 0.337 1.682
H -3.105 0.722 -0.739
H 1.778 -1.425 -0.704
H -0.539 -1.827 0.305
F 1.543 -1.607 1.849
S 1.668 2.250 -0.363
C 1.004 -0.572 1.086
C -1.143 0.220 0.029
C 1.330 0.624 -1.129
H 1.102 2.978 -1.330
H -3.115 -0.151 0.797
H 2.866 -0.276 0.084

Structure: C[C@H]1C[C@@H](F)C[C@H](S)S1

40
C14H21FN2OS
N 1.234 0.654 -5.752
H 0.647 -3.005 1.897
H 2.616 -1.273 -0.357
H 1.312 0.721 -1.223
H -0.380 2.629 1.564
H 1.849 -1.225 -5.143
H 1.795 -2.817 -0.564
H 1.381 0.492 1.249
H -1.360 -0.199 3.574
H -0.341 -1.745 0.192
C -0.829 0.911 -1.356
C 0.479 1.011 -0.585
H -1.869 2.399 -0.201
C -0.748 0.471 1.595
C 0.632 -1.345 0.496
H -1.458 2.090 2.851
C 1.017 -1.980 1.844
F 0.291 -2.099 4.105
H 1.337 -1.439 -1.567
H -2.872 0.753 1.402
C -2.037 0.463 0.759
C -1.995 1.349 -0.479
C 0.159 1.055 -3.880
N 0.652 -0.138 -3.711
S -0.827 1.996 -2.819
C 1.306 -0.328 -4.904
C 0.442 -1.221 3.030
H -0.993 -0.103 -1.723
C -0.895 -0.618 2.681
H -1.542 -1.426 2.329
C 1.649 -1.736 -0.568
H -2.934 1.270 -1.028
H 1.130 -0.447 3.377
O 0.455 1.606 -5.062
C 0.487 0.171 0.700
H -2.240 -0.561 0.434
H 2.105 -2.025 1.927
H 0.632 2.061 -0.327
H 0.279 1.799 2.967
C -0.567 1.828 2.278

Structure: C[C@H]1C[C@H](F)C[C@]2(C)CC[C@@H](Sc3ncno3)C[C@H]12

40
C14H21FN2OS
O -1.636 4.838 -1.536
H 0.363 -3.558 -0.004
H -1.663 -1.472 2.178
H -1.520 -2.927 -1.198
C -1.187 1.252 0.125
H 1.497 5.156 -1.745
S -2.313 2.595 -0.376
H -0.236 -0.463 2.080
C 1.678 -2.393 1.152
H -0.200 -3.308 1.644
C -0.616 -1.659 0.308
H 1.577 1.624 0.130
H -2.230 0.949 1.982
H -0.367 1.738 0.647
C -1.151 3.722 -0.983
H -2.357 -2.947 0.356
C 0.481 4.846 -1.572
C -1.836 -2.307 -0.358
C 0.274 -2.814 0.793
C 1.619 -0.476 -0.450
H 1.531 0.523 1.511
H -1.554 0.185 -1.683
H -0.079 1.132 -1.714
N -0.516 5.597 -1.931
N 0.150 3.656 -0.972
H 3.022 0.753 0.614
H 3.395 -1.535 0.200
F 2.395 -3.531 1.531
H 2.343 -2.480 -0.854
C -0.684 0.473 -1.090
H 0.156 -1.392 -1.647
H -2.551 -1.578 -0.735
H 2.031 -0.171 -1.416
C 1.939 0.671 0.512
H -2.882 0.024 0.643
C -1.953 0.369 1.102
H 1.692 -1.728 2.017
C -1.092 -0.825 1.508
C 2.353 -1.755 -0.036
C 0.128 -0.784 -0.734

Structure: C[C@H]1C[C@H](F)C[C@@]2(C)CC[C@H](Sc3ncno3)C[C@@H]12